Relaxed molecules: computed positions (Å); atoms in the order of the SMILES, hydrogens last

CC/C(=N/CCC(C)=O)OC

26
CC/C(=N/CCC(C)=O)OC
C 1.486 -1.168 2.011
C 2.029 -0.104 1.073
C 0.956 0.545 0.246
N -0.259 0.211 0.357
C -1.231 0.899 -0.480
C -2.627 0.410 -0.135
C -2.815 -1.087 -0.269
C -2.140 -1.775 -1.428
O -3.507 -1.702 0.513
O 1.315 1.518 -0.641
C 2.679 1.904 -0.747
H 2.296 -1.588 2.604
H 0.739 -0.748 2.680
H 1.007 -1.968 1.453
H 2.776 -0.538 0.403
H 2.549 0.670 1.641
H -1.007 0.728 -1.536
H -1.172 1.980 -0.328
H -3.353 0.884 -0.804
H -2.891 0.679 0.886
H -1.064 -1.790 -1.252
H -2.314 -1.231 -2.357
H -2.513 -2.791 -1.513
H 3.050 2.319 0.189
H 2.706 2.672 -1.512
H 3.309 1.072 -1.053

CC(=O)O[C@H]1CC[C@@H](CCO)C1

28
CC(=O)O[C@H]1CC[C@@H](CCO)C1
C 3.331 2.397 -0.046
C 2.649 1.180 0.505
O 3.162 0.100 0.653
O 1.370 1.445 0.818
C 0.619 0.328 1.353
C -0.699 0.900 1.862
C -1.626 0.808 0.656
C -1.289 -0.568 0.080
C -1.780 -0.782 -1.342
C -1.417 -2.139 -1.907
O -2.011 -3.133 -1.078
C 0.240 -0.660 0.236
H 2.800 2.744 -0.929
H 4.358 2.153 -0.297
H 3.304 3.198 0.690
H 1.225 -0.129 2.130
H -0.570 1.903 2.265
H -1.072 0.256 2.661
H -2.680 0.913 0.912
H -1.373 1.586 -0.069
H -1.750 -1.325 0.718
H -2.866 -0.669 -1.377
H -1.351 -0.014 -1.992
H -1.787 -2.225 -2.932
H -0.330 -2.259 -1.927
H -1.770 -3.995 -1.420
H 0.581 -1.668 0.460
H 0.737 -0.351 -0.686

CN(C)CC(=O)C[C@H](O)OC(F)(F)F

26
CN(C)CC(=O)C[C@H](O)OC(F)(F)F
C 1.493 2.068 0.826
N 0.976 0.711 0.957
C 1.422 0.117 2.213
C 1.401 -0.112 -0.168
C 0.747 0.284 -1.482
O 1.406 0.311 -2.496
C -0.734 0.640 -1.533
C -1.673 -0.176 -0.656
O -1.686 0.175 0.664
O -1.237 -1.560 -0.834
C -2.203 -2.486 -0.808
F -1.635 -3.680 -0.866
F -2.958 -2.429 0.287
F -3.036 -2.373 -1.853
H 1.150 2.513 -0.106
H 1.131 2.676 1.651
H 2.590 2.083 0.829
H 1.095 0.740 3.043
H 0.978 -0.871 2.323
H 2.514 0.021 2.252
H 2.487 -0.082 -0.321
H 1.106 -1.145 0.030
H -0.849 1.689 -1.252
H -1.024 0.540 -2.576
H -2.692 -0.105 -1.032
H -0.769 0.447 0.909

C[C@@H]1C=C[C@H]([SiH3])C=C1

20
C[C@@H]1C=C[C@H]([SiH3])C=C1
C 0.952 2.145 0.373
C -0.234 1.553 -0.399
C -1.205 0.894 0.537
C -1.405 -0.424 0.591
C -0.673 -1.399 -0.279
Si 0.580 -2.349 0.766
C 0.040 -0.721 -1.407
C 0.238 0.598 -1.457
H 1.643 2.647 -0.306
H 1.494 1.354 0.891
H 0.610 2.870 1.111
H -0.744 2.388 -0.892
H -1.755 1.542 1.209
H -2.112 -0.830 1.305
H -1.370 -2.147 -0.672
H 1.289 -3.340 -0.072
H 1.555 -1.397 1.332
H -0.108 -3.059 1.864
H 0.424 -1.350 -2.202
H 0.781 1.022 -2.293